Conformers (computed, isolated molecules, atoms numbered as in the SMILES, hydrogens last, ±0.4 kJ/mol)

NS(=O)(=O)[C@H]1CNC[C@H](C(=O)N[C@@H]2C[C@H]3CCC[C@H]32)C1:

conformer: shape, relative energy (kJ/mol)
1: H21-N1-S2-O3 -10°; N1-S2-C5-C6 67°; C8-C9-C10-O11 -66°; C9-C10-N12-C13 177°; C10-N12-C13-C14 -82°; S2 on C5 axial; C10 on C9 equatorial, 0.00
2: H21-N1-S2-O3 -10°; N1-S2-C5-C6 71°; C8-C9-C10-O11 -28°; C9-C10-N12-C13 -6°; C10-N12-C13-C14 -78°; S2 on C5 axial; C10 on C9 equatorial, 4.39
3: H21-N1-S2-O3 -7°; N1-S2-C5-C6 67°; C8-C9-C10-O11 -66°; C9-C10-N12-C13 -177°; C10-N12-C13-C14 -177°; S2 on C5 axial; C10 on C9 equatorial, 6.05
4: H21-N1-S2-O3 129°; N1-S2-C5-C6 55°; C8-C9-C10-O11 -49°; C9-C10-N12-C13 176°; C10-N12-C13-C14 177°, 18.09
5: H21-N1-S2-O3 8°; N1-S2-C5-C6 171°; C8-C9-C10-O11 -51°; C9-C10-N12-C13 178°; C10-N12-C13-C14 176°, 18.43

CC[C@H]1C[C@H](OC(F)(F)F)C[C@H]2CCCC[C@H]12:

1: C1-C2-C3-C4 -70°; C4-C5-O6-C7 103°; C5-O6-C7-F8 63°; C2 on C3 equatorial; O6 on C5 axial; C13 on C12 equatorial; C16 on C17 equatorial; C11 on C12 equatorial; C3 on C17 equatorial, 0.00
2: C1-C2-C3-C4 136°; C4-C5-O6-C7 102°; C5-O6-C7-F8 -178°; C2 on C3 equatorial; O6 on C5 axial; C13 on C12 equatorial; C16 on C17 equatorial; C11 on C12 equatorial; C3 on C17 equatorial, 5.83
3: C1-C2-C3-C4 61°; C4-C5-O6-C7 66°; C5-O6-C7-F8 162°, 26.41
4: C1-C2-C3-C4 63°; C4-C5-O6-C7 173°; C5-O6-C7-F8 -43°, 26.70
5: C1-C2-C3-C4 -69°; C4-C5-O6-C7 -35°; C5-O6-C7-F8 -63°; C2 on C3 equatorial; O6 on C5 axial; C13 on C12 equatorial; C16 on C17 equatorial; C11 on C12 equatorial; C3 on C17 equatorial, 29.28

N#CC[C@H]1C=C1CCO:

1: C2-C3-C4-C5 -144°; C5-C6-C7-C8 150°; C6-C7-C8-O9 -61°; C7-C8-O9-H18 153°, 0.00
2: C2-C3-C4-C5 -33°; C5-C6-C7-C8 107°; C6-C7-C8-O9 64°; C7-C8-O9-H18 -157°, 2.64
3: C2-C3-C4-C5 -142°; C5-C6-C7-C8 87°; C6-C7-C8-O9 51°; C7-C8-O9-H18 62°, 5.03
4: C2-C3-C4-C5 -139°; C5-C6-C7-C8 -141°; C6-C7-C8-O9 62°; C7-C8-O9-H18 -174°, 8.83
5: C2-C3-C4-C5 -145°; C5-C6-C7-C8 -115°; C6-C7-C8-O9 65°; C7-C8-O9-H18 -61°, 9.51

O=C(N[C@H]1CC[C@H]2CSCC[C@H]2N1)c1nnnc2ccccc12:

1: O1-C2-N3-C4 -4°; C2-N3-C4-C5 169°; O1-C2-C14-N15 172°; N3 on C4 equatorial; C8 on C7 axial; C11 on C12 equatorial; C6 on C7 equatorial; N13 on C12 axial, 0.00
2: O1-C2-N3-C4 4°; C2-N3-C4-C5 94°; O1-C2-C14-N15 -174°; N3 on C4 equatorial; C8 on C7 axial; C11 on C12 equatorial; C6 on C7 equatorial; N13 on C12 axial, 3.72
3: O1-C2-N3-C4 2°; C2-N3-C4-C5 -70°; O1-C2-C14-N15 -178°; N3 on C4 equatorial; C8 on C7 axial; C11 on C12 equatorial; C6 on C7 equatorial; N13 on C12 axial; hydrogen bond N13-H···O1 2.22 Å, 10.19
4: O1-C2-N3-C4 5°; C2-N3-C4-C5 -58°; O1-C2-C14-N15 -180°; N3 on C4 equatorial; C8 on C7 axial; C11 on C12 equatorial; C6 on C7 equatorial; N13 on C12 axial, 15.97
5: O1-C2-N3-C4 5°; C2-N3-C4-C5 88°; O1-C2-C14-N15 -175°, 24.03

O=C(N[C@H]1CC[C@H]2CSCC[C@@H]2N1)c1nnnc2ccccc12:

1: O1-C2-N3-C4 -5°; C2-N3-C4-C5 179°; O1-C2-C14-N15 172°; N3 on C4 axial; C8 on C7 equatorial; C11 on C12 equatorial; C6 on C7 equatorial; N13 on C12 equatorial, 0.00
2: O1-C2-N3-C4 0°; C2-N3-C4-C5 81°; O1-C2-C14-N15 180°; N3 on C4 axial; C8 on C7 equatorial; C11 on C12 equatorial; C6 on C7 equatorial; N13 on C12 equatorial, 8.50
3: O1-C2-N3-C4 -177°; C2-N3-C4-C5 148°; O1-C2-C14-N15 -130°; N3 on C4 axial; C8 on C7 equatorial; C11 on C12 equatorial; C6 on C7 equatorial; N13 on C12 equatorial; hydrogen bond N13-H···N15 2.27 Å, 23.81
4: O1-C2-N3-C4 -1°; C2-N3-C4-C5 176°; O1-C2-C14-N15 177°, 23.98
5: O1-C2-N3-C4 -174°; C2-N3-C4-C5 67°; O1-C2-C14-N15 -132°; N3 on C4 axial; C8 on C7 equatorial; C11 on C12 equatorial; C6 on C7 equatorial; N13 on C12 equatorial, 38.33

O=C(N[C@H]1CC[C@@H]2CSCC[C@H]2N1)c1nnnc2ccccc12:

1: O1-C2-N3-C4 4°; C2-N3-C4-C5 89°; O1-C2-C14-N15 -177°; N3 on C4 equatorial; C8 on C7 equatorial; C11 on C12 equatorial; C6 on C7 equatorial; N13 on C12 equatorial, 0.00
2: O1-C2-N3-C4 5°; C2-N3-C4-C5 -70°; O1-C2-C14-N15 -175°; N3 on C4 equatorial; C8 on C7 equatorial; C11 on C12 equatorial; C6 on C7 equatorial; N13 on C12 equatorial; hydrogen bond N13-H···O1 2.26 Å, 6.62
3: O1-C2-N3-C4 -1°; C2-N3-C4-C5 169°; O1-C2-C14-N15 176°, 23.03
4: O1-C2-N3-C4 2°; C2-N3-C4-C5 90°; O1-C2-C14-N15 -174°, 23.12
5: O1-C2-N3-C4 170°; C2-N3-C4-C5 154°; O1-C2-C14-N15 128°; N3 on C4 equatorial; C8 on C7 equatorial; C11 on C12 equatorial; C6 on C7 equatorial; N13 on C12 equatorial, 25.82